# Dissociation curves of C#CC[SiH3] and CO (methanol), C···O, calculated (gas phase, molecules kept rigid in the shapes that they have in contact, zero with the same shapes far apart, ±0.4 kJ/mol)

distance (Å)  interaction energy (kJ/mol)
2.70          -7.2
2.90          -16.6
3.10          -18.7
3.30          -17.6
3.50          -15.3
3.80          -11.6
4.10          -8.5
4.60          -5.0
5.10          -3.1
6.10          -1.3
7.10          -0.7
9.10          -0.2